# Conformers, computed (gas phase, atoms numbered as in the SMILES, hydrogens last, ±0.4 kJ/mol)

## OC[C@@H]1CCN[C@H](C(F)F)CC1

conformer: shape | relative energy (kJ/mol)
1: H13-O1-C2-C3 -67°; O1-C2-C3-C4 69°; N6-C7-C8-F9 57° | 0.0
2: H13-O1-C2-C3 70°; O1-C2-C3-C4 65°; N6-C7-C8-F9 -69° | 3.4
3: H13-O1-C2-C3 73°; O1-C2-C3-C4 -59°; N6-C7-C8-F9 -69° | 3.9
4: H13-O1-C2-C3 67°; O1-C2-C3-C4 -173°; N6-C7-C8-F9 -64° | 5.6
5: H13-O1-C2-C3 177°; O1-C2-C3-C4 179°; N6-C7-C8-F9 175° | 6.1

## OC[C@@H]1CCN[C@@]2(/C=C/[C@H]3CCCNC3)CCCC[C@H]12

1: H21-O1-C2-C3 61°; O1-C2-C3-C4 -160°; N6-C7-C8-C9 -1°; C8-C9-C10-C11 117° | 0.0
2: H21-O1-C2-C3 -69°; O1-C2-C3-C4 -154°; N6-C7-C8-C9 1°; C8-C9-C10-C11 -4° | 0.7
3: H21-O1-C2-C3 54°; O1-C2-C3-C4 52°; N6-C7-C8-C9 16°; C8-C9-C10-C11 122° | 2.9
4: H21-O1-C2-C3 179°; O1-C2-C3-C4 -156°; N6-C7-C8-C9 1°; C8-C9-C10-C11 -120° | 3.6
5: H21-O1-C2-C3 175°; O1-C2-C3-C4 -69°; N6-C7-C8-C9 -142°; C8-C9-C10-C11 121° | 11.6